Reaction enthalpies from bond strengths, computed (gas phase, 298.15 K, bond dissociation enthalpies in kcal/mol, from a machine-learned potential, ±0.5 kcal/mol)

CSc1c[nH]c(C)n1 + OO -> CSc1c[nH]c(CO)n1 + O; broken C-H in CSc1c[nH]c(C)n1 89.1, O-O in OO 50.1; formed C-O in CSc1c[nH]c(CO)n1 81.0, H-O in O 118.6; ΔH 139.2 - 199.6 = -60.4 kcal/mol

CSc1c[nH]c(Cl)n1 + [H][H] -> CSc1c[nH]cn1 + Cl; broken C-Cl in CSc1c[nH]c(Cl)n1 98.5, H-H in [H][H] 104.1; formed C-H in CSc1c[nH]cn1 116.4, Cl-H in Cl 103.0; ΔH 202.6 - 219.4 = -16.8 kcal/mol